Computed positions (Å), relaxed molecules. Atoms in the order of the SMILES, hydrogens last

atom x y z
C1 -1.642 -0.216 -0.175
C2 -0.229 -0.528 0.305
C3 0.192 -1.898 -0.236
C4 -0.223 -0.582 1.837
C5 0.772 0.502 -0.151
C6 0.506 1.604 -0.858
N7 1.435 2.599 -1.185
H8 -1.693 -0.183 -1.264
H9 -1.992 0.739 0.218
H10 -2.328 -0.992 0.169
H11 0.178 -1.905 -1.325
H12 -0.482 -2.676 0.124
H13 1.202 -2.146 0.093
H14 -0.896 -1.363 2.196
H15 -0.540 0.371 2.258
H16 0.778 -0.801 2.212
H17 1.801 0.318 0.150
H18 -0.503 1.832 -1.174
H19 2.394 2.297 -1.111
H20 1.268 3.027 -2.081

SMILES: CC(C)(C)/C=C/N


atom x y z
C1 -0.517 -3.168 -0.104
C2 -0.073 -1.796 -0.547
O3 -0.075 -1.468 -1.723
N4 0.332 -0.963 0.445
C5 0.752 0.400 0.176
C6 2.008 0.737 0.970
C7 1.906 0.577 2.460
O8 0.984 0.048 3.038
C9 -0.371 1.408 0.427
C10 -1.563 1.186 -0.489
C11 -1.240 1.470 -1.930
O12 -0.262 2.051 -2.326
O13 -2.207 1.028 -2.753
H14 0.126 -3.907 -0.578
H15 -1.531 -3.335 -0.461
H16 -0.484 -3.302 0.975
H17 0.207 -1.229 1.407
H18 1.004 0.429 -0.882
H19 2.322 1.763 0.763
H20 2.842 0.102 0.650
H21 2.766 0.963 3.036
H22 0.022 2.412 0.262
H23 -0.696 1.339 1.465
H24 -1.946 0.170 -0.419
H25 -2.389 1.846 -0.213
H26 -1.915 1.234 -3.650

SMILES: CC(=O)N[C@H](CC=O)CCC(=O)O